Reaction enthalpies from bond strengths, calculated (gas phase, 298.15 K, bond dissociation enthalpies in kJ/mol, machine-learned potential, ±3 kJ/mol)

CC(C)c1cc2ccc(C#N)cc2o1 + Cl → CC(C)(Cl)c1cc2ccc(C#N)cc2o1 + [H][H]: ΔH 58.6 kJ/mol
  broken: C-H in CC(C)c1cc2ccc(C#N)cc2o1 342.5, Cl-H in Cl 431.1
  formed: C-Cl in CC(C)(Cl)c1cc2ccc(C#N)cc2o1 279.6, H-H in [H][H] 435.4

CC(C)c1cc2ccc(C(C)(C)C)cc2o1 + CCl → CC(C)(C)c1ccc2cc(C(C)(C)C)oc2c1 + Cl: ΔH -42.5 kJ/mol
  broken: C-H in CC(C)c1cc2ccc(C(C)(C)C)cc2o1 343.1, C-Cl in CCl 349.7
  formed: C-C in CC(C)(C)c1ccc2cc(C(C)(C)C)oc2c1 304.2, H-Cl in Cl 431.1

CC(C)c1cc2ccc(C3CC3)cc2o1 + F → CC(C)F + c1cc2ccc(C3CC3)cc2o1: ΔH 51.9 kJ/mol
  broken: C-C in CC(C)c1cc2ccc(C3CC3)cc2o1 463.7, F-H in F 570.3
  formed: C-F in CC(C)F 482.4, C-H in c1cc2ccc(C3CC3)cc2o1 499.7

CC(C)c1cc2ccc(Cl)cc2o1 + Cl → CCl + CCc1cc2ccc(Cl)cc2o1: ΔH 36.8 kJ/mol
  broken: C-C in CC(C)c1cc2ccc(Cl)cc2o1 306.6, Cl-H in Cl 431.1
  formed: C-Cl in CCl 349.7, C-H in CCc1cc2ccc(Cl)cc2o1 351.2